**Bond strengths, calculated (isolated molecules, 298.15 K, ±0.4 kcal/mol)**

CN=C(N)CO:

bond	radicals formed	bond dissociation enthalpy (kcal/mol)
C-N	methyl radical, [CH3] + [N]=C(N)CO	81.7
C-N	CN=[C]CO + amino radical, [NH2]	97.9
C-C	CN=[C]N + [CH2]O	89.9
C-O	[CH2]C(N)=NC + hydroxyl radical, [OH]	89.4
C-H	[CH2]N=C(N)CO + hydrogen atom, [H]	90.4
N-H	CN=C([NH])CO + hydrogen atom, [H]	99.3
C-H	CN=C(N)[CH]O + hydrogen atom, [H]	84.4
O-H	CN=C(N)C[O] + hydrogen atom, [H]	106.3

CN=C(O)CCO:

bond	radicals formed	bond dissociation enthalpy (kcal/mol)
C-N	methyl radical, [CH3] + [N]=C(O)CCO	81.1
C-O	CN=[C]CCO + hydroxyl radical, [OH]	104.2
C-C	CN=[C]O + [CH2]CO	96.3
C-C	[CH2]C(O)=NC + [CH2]O	80.9
C-O	[CH2]CC(O)=NC + hydroxyl radical, [OH]	96.9
C-H	[CH2]N=C(O)CCO + hydrogen atom, [H]	89.4
O-H	CN=C([O])CCO + hydrogen atom, [H]	93.5
C-H	CN=C(O)[CH]CO + hydrogen atom, [H]	93.2
C-H	CN=C(O)C[CH]O + hydrogen atom, [H]	94.5
O-H	CN=C(O)CC[O] + hydrogen atom, [H]	106.6

CN=C(S)CC1CO1:

bond	radicals formed	bond dissociation enthalpy (kcal/mol)
C-N	methyl radical, [CH3] + [N]=C(S)CC1CO1	77.5
C-S	CN=[C]CC1CO1 + sulfanyl radical, [SH]	78.1
C-C	CN=[C]S + [CH2]C1CO1	86.3
C-C	[CH2]C(S)=NC + [CH]1CO1	89.0
C-H	[CH2]N=C(S)CC1CO1 + hydrogen atom, [H]	88.0
S-H	CN=C([S])CC1CO1 + hydrogen atom, [H]	88.3
C-H	CN=C(S)[CH]C1CO1 + hydrogen atom, [H]	90.9
C-H	CN=C(S)C[C]1CO1 + hydrogen atom, [H]	102.9
C-H	CN=C(S)CC1[CH]O1 + hydrogen atom, [H]	104.1

CN=C(S)CCC#N:

bond	radicals formed	bond dissociation enthalpy (kcal/mol)
C-N	methyl radical, [CH3] + [N]=C(S)CCC#N	77.5
C-S	CN=[C]CCC#N + sulfanyl radical, [SH]	76.9
C-C	CN=[C]S + [CH2]CC#N	89.1
C-C	[CH2]C(S)=NC + [CH2]C#N	75.6
C-C	[CH2]CC(S)=NC + [C]#N	121.3
C-H	[CH2]N=C(S)CCC#N + hydrogen atom, [H]	88.7
S-H	CN=C([S])CCC#N + hydrogen atom, [H]	88.5
C-H	CN=C(S)[CH]CC#N + hydrogen atom, [H]	92.3
C-H	CN=C(S)C[CH]C#N + hydrogen atom, [H]	94.2